Bond strengths, calculated (gas phase, 298.15 K, from a machine-learned potential, ±0.018 eV)

CC(=N)B(O)O:

bond: radicals formed | bond dissociation enthalpy (eV)
C-C: methyl radical, [CH3] + N=[C]B(O)O | 3.747
N-H: CC(=[N])B(O)O + hydrogen atom, [H] | 3.840
C-H: [CH2]C(=N)B(O)O + hydrogen atom, [H] | 3.960
C-B: C[C]=N + O[B]O | 4.383
O-H: CC(=N)B([O])O + hydrogen atom, [H] | 4.869
B-O: CC(=N)[B]O + hydroxyl radical, [OH] | 6.609

CC(=N)C(=O)O:

C-C: C[C]=N + O=[C]O | 3.888
C-H: [CH2]C(=N)C(=O)O + hydrogen atom, [H] | 4.055
C-C: methyl radical, [CH3] + N=[C]C(=O)O | 4.081
N-H: CC(=[N])C(=O)O + hydrogen atom, [H] | 4.092
C-O: CC(=N)[C]=O + hydroxyl radical, [OH] | 4.808
O-H: CC(=N)C([O])=O + hydrogen atom, [H] | 4.828

CC(=N)C(C)=O:

C-C: C[C]=N + acetyl radical, C[C]=O | 3.513
C-C: CC(=N)[C]=O + methyl radical, [CH3] | 3.759
C-C: methyl radical, [CH3] + CC(=O)[C]=N | 3.906
N-H: CC(=[N])C(C)=O + hydrogen atom, [H] | 3.911
C-H: [CH2]C(=N)C(C)=O + hydrogen atom, [H] | 4.020
C-H: [CH2]C(=O)C(C)=N + hydrogen atom, [H] | 4.143

CC(=N)C(C)C:

C-C: C[CH]C(C)=N + methyl radical, [CH3] | 3.367
C-C: C[C]=N + isopropyl radical, C[CH]C | 3.695
C-H: C[C](C)C(C)=N + hydrogen atom, [H] | 3.752
C-C: methyl radical, [CH3] + CC(C)[C]=N | 3.811
N-H: CC(=[N])C(C)C + hydrogen atom, [H] | 3.889
C-H: [CH2]C(=N)C(C)C + hydrogen atom, [H] | 4.004
C-H: [CH2]C(C)C(C)=N + hydrogen atom, [H] | 4.398

CC(=N)C(F)F:

C-C: C[C]=N + F[CH]F | 3.917
N-H: CC(=[N])C(F)F + hydrogen atom, [H] | 4.010
C-C: methyl radical, [CH3] + N=[C]C(F)F | 4.043
C-H: [CH2]C(=N)C(F)F + hydrogen atom, [H] | 4.082
C-H: CC(=N)[C](F)F + hydrogen atom, [H] | 4.113
C-F: CC(=N)[CH]F + fluorine atom, [F] | 4.729

CC(=N)C(N)=O:

C-C: C[C]=N + N[C]=O | 3.769
N-H: CC(=[N])C(N)=O + hydrogen atom, [H] | 3.983
C-H: [CH2]C(=N)C(N)=O + hydrogen atom, [H] | 4.002
C-C: methyl radical, [CH3] + N=[C]C(N)=O | 4.114
C-N: CC(=N)[C]=O + amino radical, [NH2] | 4.463
N-H: CC(=N)C([NH])=O + hydrogen atom, [H] | 5.028

CC(=N)C1CC1:

C-C: methyl radical, [CH3] + N=[C]C1CC1 | 3.858
N-H: CC(=[N])C1CC1 + hydrogen atom, [H] | 3.996
C-H: [CH2]C(=N)C1CC1 + hydrogen atom, [H] | 4.021
C-C: C[C]=N + [CH]1CC1 | 4.278
C-H: CC(=N)[C]1CC1 + hydrogen atom, [H] | 4.391
C-H: CC(=N)C1[CH]C1 + hydrogen atom, [H] | 4.725

CC(=N)C1CCC1:

C-H: CC(=N)[C]1CCC1 + hydrogen atom, [H] | 3.841
C-C: methyl radical, [CH3] + N=[C]C1CCC1 | 3.849
C-C: C[C]=N + [CH]1CCC1 | 3.866
N-H: CC(=[N])C1CCC1 + hydrogen atom, [H] | 3.948
C-H: [CH2]C(=N)C1CCC1 + hydrogen atom, [H] | 4.040
C-H: CC(=N)C1C[CH]C1 + hydrogen atom, [H] | 4.344
C-H: CC(=N)C1[CH]CC1 + hydrogen atom, [H] | 4.364